Bond dissociation enthalpy by substituent, calculated (isolated molecules, 298.15 K, from a machine-learned potential, ±0.5 kcal/mol)

substituent: molecule, product, bond dissociation enthalpy (kcal/mol)
ethynyl: C#CCNC(=O)CC, C#C[CH]NC(=O)CC + [H], 82.0
carboxy: CCC(=O)NCC(=O)O, CCC(=O)N[CH]C(=O)O + [H], 83.5
nitro: CCC(=O)NC[N+](=O)[O-], CCC(=O)N[CH][N+](=O)[O-] + [H], 87.8
mercapto: CCC(=O)NCS, CCC(=O)N[CH]S + [H], 92.1
amino: CCC(=O)NCN, CCC(=O)N[CH]N + [H], 93.6
hydroxymethyl: CCC(=O)NCCO, CCC(=O)N[CH]CO + [H], 93.7
tert-butyl: CCC(=O)NCC(C)(C)C, CCC(=O)N[CH]C(C)(C)C + [H], 94.7
acetoxy: CCC(=O)NCOC(C)=O, CCC(=O)N[CH]OC(C)=O + [H], 98.2

methylthio: CCc1ccc(SC)[nH]1, CCc1[c]cc(SC)[nH]1 + [H], 116.8
cyclopropyl: CCc1ccc(C2CC2)[nH]1, CCc1[c]cc(C2CC2)[nH]1 + [H], 118.9
H: CCc1ccc[nH]1, CCc1[c]cc[nH]1 + [H], 119.2
bromo: CCc1ccc(Br)[nH]1, CCc1[c]cc(Br)[nH]1 + [H], 119.2
fluoro: CCc1ccc(F)[nH]1, CCc1[c]cc(F)[nH]1 + [H], 119.3
acetamido: CCc1ccc(NC(C)=O)[nH]1, CCc1[c]cc(NC(C)=O)[nH]1 + [H], 119.4
ethynyl: C#Cc1ccc(CC)[nH]1, C#Cc1c[c]c(CC)[nH]1 + [H], 119.5
formyl: CCc1ccc(C=O)[nH]1, CCc1[c]cc(C=O)[nH]1 + [H], 119.5

hydroxymethyl: O=C(OCO)c1cccc(CO)c1, O=C(OCO)c1[c]ccc(CO)c1 + [H], 114.1
vinyl: C=Cc1cccc(C(=O)OCO)c1, C=Cc1cc[c]c(C(=O)OCO)c1 + [H], 114.2
acetoxy: CC(=O)Oc1cccc(C(=O)OCO)c1, CC(=O)Oc1cc[c]c(C(=O)OCO)c1 + [H], 114.6
methylthio: CSc1cccc(C(=O)OCO)c1, CSc1cc[c]c(C(=O)OCO)c1 + [H], 114.6
mercapto: O=C(OCO)c1cccc(S)c1, O=C(OCO)c1[c]ccc(S)c1 + [H], 114.6
chloro: O=C(OCO)c1cccc(Cl)c1, O=C(OCO)c1[c]ccc(Cl)c1 + [H], 114.6
amino: Nc1cccc(C(=O)OCO)c1, Nc1cc[c]c(C(=O)OCO)c1 + [H], 114.9
hydroxy: O=C(OCO)c1cccc(O)c1, O=C(OCO)c1[c]ccc(O)c1 + [H], 114.9